Electron affinities of radicals, calculated (gas phase, 298.15 K, from a machine-learned potential, ±2 kJ/mol)

{"radical": "[NH]C(=O)c1ccccc1[N+](=O)[O-]", "anion": "[NH-]C(=O)c1ccccc1[N+](=O)[O-]", "electron_affinity_kj_per_mol": 322.2}
{"radical": "CCc1ccc2cccc(C[O])c2c1", "anion": "CCc1ccc2cccc(C[O-])c2c1", "electron_affinity_kj_per_mol": 215.0}
{"radical": "CO[CH]C(=O)NC1CC2CCCC2C1", "anion": "CO[CH-]C(=O)NC1CC2CCCC2C1", "electron_affinity_kj_per_mol": 111.5}
{"radical": "COCC(=O)[N]C1CC2CCCC2C1", "anion": "COCC(=O)[N-]C1CC2CCCC2C1", "electron_affinity_kj_per_mol": 273.6}
{"radical": "CCC(CCN(C)C)[N]C(C)=O", "anion": "CCC(CCN(C)C)[N-]C(C)=O", "electron_affinity_kj_per_mol": 257.0}
{"radical": "[CH2]C(=O)NC(CC)CCN(C)C", "anion": "[CH2-]C(=O)NC(CC)CCN(C)C", "electron_affinity_kj_per_mol": 143.6}
{"radical": "N#C[CH]C=CC(=O)O", "anion": "N#C[CH-]C=CC(=O)O", "electron_affinity_kj_per_mol": 261.2}
{"radical": "N#CCC=CC([O])=O", "anion": "N#CCC=CC(=O)[O-]", "electron_affinity_kj_per_mol": 376.4}